## Calculated conformers (gas phase, atoms numbered as in the SMILES, hydrogens last, ±0.004 eV)

### Cc1ccc([C@H](O)CC(=O)COC(F)(F)F)cc1

| conformer | shape | ΔE (eV) |
| --- | --- | --- |
| 1 | C4-C5-C6-O7 22°; C5-C6-O7-H25 173°; C5-C6-C8-C9 -179°; C6-C8-C9-O10 -1°; C8-C9-C11-O12 -18°; hydrogen bond O7-H···O10 2.12 Å | 0.000 |
| 2 | C4-C5-C6-O7 -166°; C5-C6-O7-H25 173°; C5-C6-C8-C9 -178°; C6-C8-C9-O10 -5°; C8-C9-C11-O12 -23°; hydrogen bond O7-H···O10 2.11 Å | 0.003 |
| 3 | C4-C5-C6-O7 14°; C5-C6-O7-H25 -86°; C5-C6-C8-C9 57°; C6-C8-C9-O10 69°; C8-C9-C11-O12 -24°; hydrogen bond O7-H···O10 2.08 Å | 0.005 |
| 4 | C4-C5-C6-O7 23°; C5-C6-O7-H25 -86°; C5-C6-C8-C9 60°; C6-C8-C9-O10 64°; C8-C9-C11-O12 177°; hydrogen bond O7-H···O10 2.03 Å | 0.048 |
| 5 | C4-C5-C6-O7 27°; C5-C6-O7-H25 172°; C5-C6-C8-C9 -178°; C6-C8-C9-O10 0°; C8-C9-C11-O12 -176°; hydrogen bond O7-H···O10 2.16 Å | 0.058 |

### C[C@H](C(N)=O)[C@H](C(=O)O)c1nc([N+](=O)[O-])ccc1P(C)C

| conformer | shape | ΔE (eV) |
| --- | --- | --- |
| 1 | C1-C2-C3-N4 85°; C2-C3-N4-H26 0°; C1-C2-C6-C7 38°; C2-C6-C7-O8 -117°; C6-C7-O9-H29 -3°; hydrogen bond O9-H···O5 1.67 Å | 0.000 |
| 2 | C1-C2-C3-N4 110°; C2-C3-N4-H26 29°; C1-C2-C6-C7 -59°; C2-C6-C7-O8 87°; C6-C7-O9-H29 178° | 0.050 |
| 3 | C1-C2-C3-N4 113°; C2-C3-N4-H26 174°; C1-C2-C6-C7 -72°; C2-C6-C7-O8 -5°; C6-C7-O9-H29 180° | 0.064 |
| 4 | C1-C2-C3-N4 -23°; C2-C3-N4-H26 -31°; C1-C2-C6-C7 -174°; C2-C6-C7-O8 -178°; C6-C7-O9-H29 -25°; hydrogen bond N4-H···O15 2.23 Å; hydrogen bond O9-H···O5 1.63 Å | 0.070 |
| 5 | C1-C2-C3-N4 106°; C2-C3-N4-H26 175°; C1-C2-C6-C7 -53°; C2-C6-C7-O8 -97°; C6-C7-O9-H29 -179° | 0.074 |

### C[C@H](C(N)=O)[C@@H](C(=O)O)c1nc([N+](=O)[O-])ccc1P(C)C

| conformer | shape | ΔE (eV) |
| --- | --- | --- |
| 1 | C1-C2-C3-N4 -56°; C2-C3-N4-H26 -17°; C1-C2-C6-C7 49°; C2-C6-C7-O8 18°; C6-C7-O9-H29 -176°; hydrogen bond N4-H···O8 2.00 Å | 0.000 |
| 2 | C1-C2-C3-N4 89°; C2-C3-N4-H26 175°; C1-C2-C6-C7 177°; C2-C6-C7-O8 -167°; C6-C7-O9-H29 179° | 0.021 |
| 3 | C1-C2-C3-N4 7°; C2-C3-N4-H26 -29°; C1-C2-C6-C7 -53°; C2-C6-C7-O8 -51°; C6-C7-O9-H29 180° | 0.070 |
| 4 | C1-C2-C3-N4 -44°; C2-C3-N4-H26 -172°; C1-C2-C6-C7 40°; C2-C6-C7-O8 -91°; C6-C7-O9-H29 20°; hydrogen bond O9-H···N11 1.77 Å | 0.073 |

### N#CCc1cccc(N=[N+]=[N-])c1

| conformer | shape | ΔE (eV) |
| --- | --- | --- |
| 1 | C2-C3-C4-C5 -3°; C7-C8-N9-N10 1° | 0.000 |
| 2 | C2-C3-C4-C5 -89°; C7-C8-N9-N10 0° | 0.030 |

### C[Si](C)(C)[C@H]1OCCc2c(COC(F)(F)F)ccc(Cl)c21

| conformer | shape | ΔE (eV) |
| --- | --- | --- |
| 1 | C1-Si2-C5-O6 59°; C9-C10-C11-O12 62°; C10-C11-O12-C13 -171°; C11-O12-C13-F14 -178° | 0.000 |
| 2 | C1-Si2-C5-O6 -179°; C9-C10-C11-O12 -81°; C10-C11-O12-C13 176°; C11-O12-C13-F14 -62° | 0.005 |
| 3 | C1-Si2-C5-O6 -58°; C9-C10-C11-O12 58°; C10-C11-O12-C13 68°; C11-O12-C13-F14 -75° | 0.023 |
| 4 | C1-Si2-C5-O6 -63°; C9-C10-C11-O12 56°; C10-C11-O12-C13 84°; C11-O12-C13-F14 -180° | 0.024 |
| 5 | C1-Si2-C5-O6 -178°; C9-C10-C11-O12 -73°; C10-C11-O12-C13 -69°; C11-O12-C13-F14 -46° | 0.039 |

### C/C(C=O)=C/Cl

| conformer | shape | ΔE (eV) |
| --- | --- | --- |
| 1 | C1-C2-C3-O4 0° | 0.000 |
| 2 | C1-C2-C3-O4 -179° | 0.210 |